## Reaction thermochemistry (computed, isolated molecules, 298.15 K, machine-learned potential, ±0.6 kcal/mol)

reaction: type, ΔH (kcal/mol), Gibbs energy of reaction (kcal/mol)
- C1COC2COCC2C1 + ClCl (chlorine) ⇌ ClC1CCC2COCC2O1 + Cl (hydrogen chloride): chlorination of a saturated carbon, -34.3, -33.7
- C1COC2COCC2C1 + ClCl (chlorine) ⇌ ClC1CCOC2COCC12 + Cl (hydrogen chloride): chlorination of a saturated carbon, -31.1, -30.5